Molecules relaxed and distorted, calculated positions (Å). Atoms in the order of the SMILES, hydrogens last

CC#CCOC(=N)CCC#N

Relaxed:
atom	x (Å)	y (Å)	z (Å)
C1	3.078	2.785	1.843
C2	2.461	1.907	0.854
C3	1.948	1.180	0.042
C4	1.353	0.300	-0.953
O5	0.009	0.007	-0.540
C6	-0.667	-0.827	-1.351
N7	-0.133	-1.307	-2.396
C8	-2.060	-1.048	-0.829
C9	-2.045	-1.519	0.629
C10	-3.404	-1.729	1.126
N11	-4.489	-1.889	1.490
H12	3.212	3.787	1.442
H13	4.052	2.403	2.142
H14	2.453	2.853	2.731
H15	1.329	0.768	-1.937
H16	1.908	-0.632	-1.046
H17	-0.786	-1.914	-2.877
H18	-2.611	-0.109	-0.896
H19	-2.564	-1.780	-1.456
H20	-1.494	-2.454	0.723
H21	-1.550	-0.780	1.255

40.1 kcal/mol higher:
atom	x (Å)	y (Å)	z (Å)
C1	3.087	2.760	1.849
C2	2.458	1.882	0.884
C3	1.849	1.200	0.048
C4	1.354	0.328	-0.996
O5	0.009	-0.010	-0.594
C6	-0.656	-0.886	-1.452
N7	-0.140	-1.185	-2.396
C8	-2.018	-1.090	-0.853
C9	-2.024	-1.496	0.630
C10	-3.403	-1.769	1.074
N11	-4.450	-1.846	1.525
H12	3.124	3.825	1.463
H13	4.062	2.364	2.083
H14	2.482	2.814	2.713
H15	1.306	0.809	-1.935
H16	1.892	-0.625	-1.054
H17	-0.778	-1.898	-2.855
H18	-2.631	-0.058	-0.860
H19	-2.575	-1.795	-1.444
H20	-1.468	-2.458	0.711
H21	-1.509	-0.715	1.242

N#CC[C@H]1C=CCC[C@@H]1c1ccc([N+](=O)[O-])cc1

33.1 kcal/mol higher:
atom	x (Å)	y (Å)	z (Å)
N1	0.706	0.338	-3.788
C2	1.202	0.543	-2.764
C3	1.783	0.790	-1.444
C4	0.789	1.478	-0.495
C5	0.471	2.871	-0.967
C6	-0.748	3.410	-0.912
C7	-1.935	2.703	-0.330
C8	-1.521	1.471	0.467
C9	-0.494	0.653	-0.319
C10	-0.210	-0.687	0.309
C11	0.237	-0.783	1.630
C12	0.442	-1.997	2.001
C13	0.335	-3.157	1.437
N14	0.625	-4.464	2.036
O15	0.446	-5.457	1.346
O16	1.030	-4.481	3.189
C17	-0.107	-3.103	0.125
C18	-0.375	-1.859	-0.431
H19	2.100	-0.169	-1.030
H20	2.673	1.407	-1.568
H21	1.299	1.538	0.473
H22	1.290	3.445	-1.386
H23	-0.900	4.408	-1.303
H24	-2.493	3.392	0.307
H25	-2.615	2.417	-1.137
H26	-2.389	0.854	0.696
H27	-1.084	1.782	1.419
H28	-0.906	0.476	-1.317
H29	0.367	0.113	2.223
H30	0.855	-2.104	3.222
H31	-0.228	-4.016	-0.436
H32	-0.714	-1.796	-1.457

Relaxed:
atom	x (Å)	y (Å)	z (Å)
N1	0.706	0.338	-3.788
C2	1.202	0.543	-2.764
C3	1.783	0.790	-1.444
C4	0.789	1.478	-0.495
C5	0.471	2.871	-0.967
C6	-0.748	3.410	-0.912
C7	-1.935	2.703	-0.330
C8	-1.521	1.471	0.467
C9	-0.494	0.653	-0.319
C10	-0.210	-0.687	0.309
C11	0.237	-0.783	1.630
C12	0.512	-2.015	2.204
C13	0.335	-3.157	1.437
N14	0.625	-4.464	2.036
O15	0.446	-5.457	1.346
O16	1.030	-4.481	3.189
C17	-0.107	-3.103	0.125
C18	-0.375	-1.859	-0.431
H19	2.100	-0.169	-1.030
H20	2.673	1.407	-1.568
H21	1.299	1.538	0.473
H22	1.290	3.445	-1.386
H23	-0.900	4.408	-1.303
H24	-2.493	3.392	0.307
H25	-2.615	2.417	-1.137
H26	-2.389	0.854	0.696
H27	-1.084	1.782	1.419
H28	-0.906	0.476	-1.317
H29	0.367	0.113	2.223
H30	0.855	-2.104	3.222
H31	-0.228	-4.016	-0.436
H32	-0.714	-1.796	-1.457

N[C@H]1N[C@H]1CC(=O)O

56.3 kcal/mol higher:
atom	x (Å)	y (Å)	z (Å)
N1	1.275	-1.164	-0.767
C2	1.550	-0.315	0.377
N3	1.743	1.091	-0.056
C4	0.503	0.778	0.609
C5	-0.826	0.872	-0.294
C6	-1.783	-0.186	0.211
O7	-1.506	-1.237	0.559
O8	-2.946	0.182	-0.047
H9	0.385	-1.902	-0.534
H10	2.164	-1.522	-0.956
H11	2.118	-0.665	1.187
H12	1.812	1.171	-0.950
H13	0.555	1.006	1.707
H14	-1.171	1.945	-0.041
H15	-0.585	0.682	-1.273
H16	-3.476	-0.531	0.238

Relaxed:
atom	x (Å)	y (Å)	z (Å)
N1	1.248	-1.167	-0.783
C2	1.536	-0.314	0.330
N3	1.848	1.094	0.049
C4	0.548	0.732	0.646
C5	-0.711	0.856	-0.165
C6	-1.731	-0.188	0.205
O7	-1.488	-1.274	0.666
O8	-2.985	0.212	-0.080
H9	0.576	-1.870	-0.503
H10	2.085	-1.639	-1.099
H11	2.120	-0.718	1.148
H12	1.710	1.233	-0.948
H13	0.457	1.033	1.680
H14	-1.157	1.844	-0.063
H15	-0.492	0.699	-1.222
H16	-3.564	-0.530	0.138

O=NOC[C@H](O)CS

14.2 kcal/mol higher:
atom	x (Å)	y (Å)	z (Å)
O1	-3.805	-0.024	-0.866
N2	-2.685	0.066	-1.184
O3	-1.935	0.787	-0.202
C4	-0.554	0.814	-0.584
C5	0.204	-0.257	0.178
O6	0.046	-0.068	1.572
C7	1.685	-0.182	-0.119
S8	2.630	-1.527	0.636
H9	-0.478	0.661	-1.661
H10	-0.186	1.804	-0.321
H11	-0.177	-1.240	-0.118
H12	-0.895	-0.055	1.763
H13	1.855	-0.273	-1.192
H14	2.077	0.779	0.212
H15	2.136	-1.238	2.136

Relaxed:
atom	x (Å)	y (Å)	z (Å)
O1	-3.805	-0.024	-0.866
N2	-2.685	0.066	-1.184
O3	-1.935	0.787	-0.202
C4	-0.554	0.814	-0.584
C5	0.204	-0.257	0.178
O6	0.046	-0.068	1.572
C7	1.685	-0.182	-0.119
S8	2.630	-1.527	0.636
H9	-0.478	0.661	-1.661
H10	-0.186	1.804	-0.321
H11	-0.177	-1.240	-0.118
H12	-0.895	-0.055	1.763
H13	1.855	-0.273	-1.192
H14	2.077	0.779	0.212
H15	2.219	-1.286	1.885

O=[N+]([O-])Nc1ccccn1

Relaxed:
atom	x (Å)	y (Å)	z (Å)
O1	-0.458	-0.721	2.781
N2	-0.806	0.430	2.613
O3	-1.474	1.110	3.373
N4	-0.374	1.088	1.473
C5	-0.064	0.411	0.272
C6	0.696	-0.755	0.211
C7	0.965	-1.267	-1.049
C8	0.499	-0.601	-2.176
C9	-0.225	0.567	-1.994
N10	-0.515	1.068	-0.790
H11	-0.937	1.916	1.334
H12	1.050	-1.233	1.107
H13	1.544	-2.173	-1.145
H14	0.698	-0.969	-3.171
H15	-0.600	1.129	-2.839

6.8 kcal/mol higher:
atom	x (Å)	y (Å)	z (Å)
O1	-0.437	-0.704	2.806
N2	-0.781	0.407	2.614
O3	-1.513	1.119	3.377
N4	-0.375	1.099	1.452
C5	-0.043	0.430	0.272
C6	0.694	-0.734	0.243
C7	0.983	-1.264	-1.061
C8	0.497	-0.601	-2.191
C9	-0.255	0.598	-1.994
N10	-0.520	1.082	-0.778
H11	-0.923	1.937	1.285
H12	1.036	-1.241	1.123
H13	1.571	-2.163	-1.092
H14	0.683	-0.991	-3.148
H15	-0.609	1.133	-2.839

O=C(CC1CCC1)C[C@H](O)CCO

Relaxed:
atom	x (Å)	y (Å)	z (Å)
O1	1.143	1.230	1.201
C2	0.137	0.649	0.841
C3	-0.830	0.068	1.844
C4	-1.120	-1.413	1.623
C5	0.116	-2.312	1.877
C6	-0.401	-2.555	3.314
C7	-1.793	-2.067	2.853
C8	-0.199	0.497	-0.625
C9	0.792	1.194	-1.542
O10	0.869	2.582	-1.229
C11	0.398	1.061	-3.001
C12	1.344	1.792	-3.942
O13	1.168	3.194	-3.916
H14	-0.407	0.235	2.834
H15	-1.765	0.633	1.776
H16	-1.631	-1.562	0.672
H17	0.081	-3.221	1.279
H18	1.098	-1.853	1.767
H19	0.055	-1.874	4.029
H20	-0.331	-3.567	3.704
H21	-2.347	-1.409	3.520
H22	-2.432	-2.897	2.561
H23	-1.207	0.888	-0.790
H24	-0.239	-0.572	-0.856
H25	1.780	0.744	-1.400
H26	1.239	2.631	-0.341
H27	-0.613	1.453	-3.144
H28	0.384	-0.001	-3.254
H29	1.160	1.483	-4.969
H30	2.380	1.526	-3.698
H31	1.174	3.447	-2.987

8.9 kcal/mol higher:
atom	x (Å)	y (Å)	z (Å)
O1	1.116	1.223	1.189
C2	0.129	0.660	0.836
C3	-0.819	0.049	1.846
C4	-1.075	-1.424	1.629
C5	0.136	-2.306	1.892
C6	-0.400	-2.564	3.306
C7	-1.817	-2.049	2.853
C8	-0.212	0.535	-0.632
C9	0.788	1.189	-1.513
O10	0.838	2.607	-1.189
C11	0.395	1.069	-2.973
C12	1.339	1.782	-3.932
O13	1.166	3.190	-3.910
H14	-0.372	0.235	2.833
H15	-1.742	0.626	1.805
H16	-1.632	-1.570	0.684
H17	0.080	-3.244	1.245
H18	1.068	-1.811	1.783
H19	0.025	-1.895	4.064
H20	-0.364	-3.582	3.715
H21	-2.369	-1.372	3.533
H22	-2.416	-2.906	2.562
H23	-1.214	0.901	-0.802
H24	-0.225	-0.589	-0.807
H25	1.781	0.743	-1.406
H26	1.272	2.650	-0.315
H27	-0.624	1.420	-3.146
H28	0.380	-0.034	-3.246
H29	1.154	1.494	-4.991
H30	2.358	1.510	-3.716
H31	1.180	3.427	-3.021

CC(=O)/N=C/OC(C)=O

73.1 kcal/mol higher:
atom	x (Å)	y (Å)	z (Å)
C1	3.085	-0.655	1.298
C2	1.790	0.318	1.521
O3	1.426	0.852	2.419
N4	1.238	0.442	0.196
C5	-0.133	0.150	0.302
O6	-0.865	0.191	-0.941
C7	-2.174	-0.126	-0.817
C8	-2.643	0.278	-2.209
O9	-2.631	-0.353	0.235
H10	3.718	-0.074	0.669
H11	3.536	-0.513	2.359
H12	2.902	-1.626	1.066
H13	-0.607	-0.080	1.230
H14	-2.681	1.402	-2.332
H15	-3.972	-0.019	-2.188
H16	-2.223	-0.368	-2.987

Relaxed:
atom	x (Å)	y (Å)	z (Å)
C1	3.095	-0.543	1.437
C2	1.843	0.280	1.458
O3	1.454	0.902	2.417
N4	1.180	0.316	0.203
C5	-0.071	0.178	0.260
O6	-0.779	0.284	-0.895
C7	-2.130	-0.002	-0.830
C8	-2.761	0.255	-2.158
O9	-2.668	-0.400	0.160
H10	3.797	-0.104	0.731
H11	3.533	-0.578	2.430
H12	2.871	-1.548	1.083
H13	-0.657	-0.015	1.152
H14	-2.643	1.306	-2.413
H15	-3.811	-0.006	-2.114
H16	-2.252	-0.328	-2.921